# Calculated conformers (gas phase, atoms numbered as in the SMILES, hydrogens last, ±0.1 kcal/mol)

## C=CC(C=C)OC(=O)C[S@](C)=O

conformer: shape | energy above the lowest (kcal/mol)
- 1: C1-C2-C3-C4 -114°; C2-C3-C4-C5 -116°; C2-C3-O6-C7 -148°; C3-O6-C7-O8 0°; O6-C7-C9-S10 99° | 0.00
- 2: C1-C2-C3-C4 -127°; C2-C3-C4-C5 18°; C2-C3-O6-C7 -92°; C3-O6-C7-O8 4°; O6-C7-C9-S10 95° | 0.95
- 3: C1-C2-C3-C4 119°; C2-C3-C4-C5 -128°; C2-C3-O6-C7 154°; C3-O6-C7-O8 -4°; O6-C7-C9-S10 -89° | 1.16
- 4: C1-C2-C3-C4 121°; C2-C3-C4-C5 124°; C2-C3-O6-C7 -147°; C3-O6-C7-O8 2°; O6-C7-C9-S10 -68° | 1.31

## C=CC(C=C)OC(=O)Cc1ccc(F)cc1

- 1: C1-C2-C3-C4 113°; C2-C3-C4-C5 113°; C2-C3-O6-C7 152°; C3-O6-C7-O8 -4°; O6-C7-C9-C10 -75° | 0.00
- 2: C1-C2-C3-C4 -112°; C2-C3-C4-C5 -116°; C2-C3-O6-C7 88°; C3-O6-C7-O8 4°; O6-C7-C9-C10 82° | 0.00
- 3: C1-C2-C3-C4 -118°; C2-C3-C4-C5 -125°; C2-C3-O6-C7 155°; C3-O6-C7-O8 -7°; O6-C7-C9-C10 -81° | 0.47
- 4: C1-C2-C3-C4 15°; C2-C3-C4-C5 -117°; C2-C3-O6-C7 82°; C3-O6-C7-O8 3°; O6-C7-C9-C10 90° | 0.90
- 5: C1-C2-C3-C4 13°; C2-C3-C4-C5 -115°; C2-C3-O6-C7 84°; C3-O6-C7-O8 -3°; O6-C7-C9-C10 -76° | 1.11

## C=CC(C=C)OC(=O)Cc1cccs1

- 1: C1-C2-C3-C4 -112°; C2-C3-C4-C5 -111°; C2-C3-O6-C7 -153°; C3-O6-C7-O8 5°; O6-C7-C9-C10 74° | 0.00
- 2: C1-C2-C3-C4 -122°; C2-C3-C4-C5 -117°; C2-C3-O6-C7 -82°; C3-O6-C7-O8 -8°; O6-C7-C9-C10 -74° | 0.46
- 3: C1-C2-C3-C4 110°; C2-C3-C4-C5 -5°; C2-C3-O6-C7 -87°; C3-O6-C7-O8 -7°; O6-C7-C9-C10 -76° | 0.54
- 4: C1-C2-C3-C4 117°; C2-C3-C4-C5 -124°; C2-C3-O6-C7 -88°; C3-O6-C7-O8 -6°; O6-C7-C9-C10 -71° | 0.58
- 5: C1-C2-C3-C4 -17°; C2-C3-C4-C5 125°; C2-C3-O6-C7 -155°; C3-O6-C7-O8 8°; O6-C7-C9-C10 75° | 0.86